Conformers (computed, isolated molecules, atoms numbered as in the SMILES, hydrogens last, ±0.4 kJ/mol)

**CCc1ccncc1C(=O)O**

{"conformer": "1", "shape": "C1-C2-C3-C4 93°; C7-C8-C9-O10 -167°; C8-C9-O11-H20 -178°", "relative_energy_kj_per_mol": 0.00}
{"conformer": "2", "shape": "C1-C2-C3-C4 2°; C7-C8-C9-O10 174°; C8-C9-O11-H20 179°", "relative_energy_kj_per_mol": 3.08}
{"conformer": "3", "shape": "C1-C2-C3-C4 -105°; C7-C8-C9-O10 22°; C8-C9-O11-H20 179°", "relative_energy_kj_per_mol": 6.57}
{"conformer": "4", "shape": "C1-C2-C3-C4 -5°; C7-C8-C9-O10 15°; C8-C9-O11-H20 179°", "relative_energy_kj_per_mol": 9.23}
{"conformer": "5", "shape": "C1-C2-C3-C4 86°; C7-C8-C9-O10 -141°; C8-C9-O11-H20 7°", "relative_energy_kj_per_mol": 21.45}

**CCc1ccncc1C(F)(F)F**

{"conformer": "1", "shape": "C1-C2-C3-C4 81°; C7-C8-C9-F10 114°", "relative_energy_kj_per_mol": 0.00}
{"conformer": "2", "shape": "C1-C2-C3-C4 5°; C7-C8-C9-F10 3°", "relative_energy_kj_per_mol": 2.62}

**CCc1ccncc1C(N)=O**

{"conformer": "1", "shape": "C1-C2-C3-C4 86°; C7-C8-C9-N10 38°; C8-C9-N10-H20 176°", "relative_energy_kj_per_mol": 0.00}
{"conformer": "2", "shape": "C1-C2-C3-C4 -9°; C7-C8-C9-N10 38°; C8-C9-N10-H20 176°", "relative_energy_kj_per_mol": 4.26}
{"conformer": "3", "shape": "C1-C2-C3-C4 75°; C7-C8-C9-N10 -133°; C8-C9-N10-H20 18°", "relative_energy_kj_per_mol": 10.36}

**CCc1ccncc1C1CC1**

{"conformer": "1", "shape": "C1-C2-C3-C4 94°; C7-C8-C9-C10 36°", "relative_energy_kj_per_mol": 0.00}
{"conformer": "2", "shape": "C1-C2-C3-C4 -82°; C7-C8-C9-C10 29°", "relative_energy_kj_per_mol": 1.02}
{"conformer": "3", "shape": "C1-C2-C3-C4 0°; C7-C8-C9-C10 100°", "relative_energy_kj_per_mol": 1.10}

**CCc1ccncc1C=O**

{"conformer": "1", "shape": "C1-C2-C3-C4 97°; C7-C8-C9-O10 -176°", "relative_energy_kj_per_mol": 0.00}
{"conformer": "2", "shape": "C1-C2-C3-C4 1°; C7-C8-C9-O10 179°", "relative_energy_kj_per_mol": 2.57}
{"conformer": "3", "shape": "C1-C2-C3-C4 99°; C7-C8-C9-O10 -2°", "relative_energy_kj_per_mol": 6.50}
{"conformer": "4", "shape": "C1-C2-C3-C4 0°; C7-C8-C9-O10 1°", "relative_energy_kj_per_mol": 9.85}

**CCc1ccncc1CN**

{"conformer": "1", "shape": "C1-C2-C3-C4 76°; C7-C8-C9-N10 -112°; C8-C9-N10-H21 60°", "relative_energy_kj_per_mol": 0.00}
{"conformer": "2", "shape": "C1-C2-C3-C4 -5°; C7-C8-C9-N10 106°; C8-C9-N10-H21 -179°", "relative_energy_kj_per_mol": 1.42}
{"conformer": "3", "shape": "C1-C2-C3-C4 90°; C7-C8-C9-N10 94°; C8-C9-N10-H21 -57°", "relative_energy_kj_per_mol": 2.80}
{"conformer": "4", "shape": "C1-C2-C3-C4 89°; C7-C8-C9-N10 84°; C8-C9-N10-H21 176°", "relative_energy_kj_per_mol": 6.23}